Bond strengths (calculated, isolated molecules, 298.15 K, ±2 kJ/mol)

C=Cc1cscc1C1CC1:

bond: radicals formed; bond dissociation enthalpy (kJ/mol)
C-C: [CH]=C (vinyl radical) + [c]1cscc1C1CC1; 491
C-H: C=Cc1cs[c]c1C1CC1 + [H] (hydrogen atom); 491
C-H: C=Cc1[c]scc1C1CC1 + [H] (hydrogen atom); 490
C-C: C=Cc1[c]csc1 + [CH]1CC1; 476
C-H: [CH]=Cc1cscc1C1CC1 + [H] (hydrogen atom); 465
C-H: C=Cc1cscc1C1[CH]C1 + [H] (hydrogen atom); 455
C-H: C=[C]c1cscc1C1CC1 + [H] (hydrogen atom); 430
C-H: C=Cc1cscc1[C]1CC1 + [H] (hydrogen atom); 409

C=Cc1cscc1C=O:

C-C: [CH]=C (vinyl radical) + O=Cc1[c]csc1; 497
C-H: C=Cc1cs[c]c1C=O + [H] (hydrogen atom); 495
C-H: C=Cc1[c]scc1C=O + [H] (hydrogen atom); 492
C-H: [CH]=Cc1cscc1C=O + [H] (hydrogen atom); 464
C-H: C=[C]c1cscc1C=O + [H] (hydrogen atom); 434
C-C: C=Cc1[c]csc1 + [CH]=O (formyl radical); 418
C-H: C=Cc1cscc1[C]=O + [H] (hydrogen atom); 378